Conformers, computed (gas phase, atoms numbered as in the SMILES, hydrogens last, from a machine-learned potential, ±0.1 kcal/mol)

NS(=O)(=O)[C@H]1C[C@@H](C(=O)c2cnco2)CS1:

conformer	shape	ΔE (kcal/mol)
1	H17-N1-S2-O3 -109°; N1-S2-C5-C6 49°; C6-C7-C8-O9 -3°; C7-C8-C10-C11 -174°; hydrogen bond N1-H···O9 2.27 Å	0.00
2	H17-N1-S2-O3 19°; N1-S2-C5-C6 -63°; C6-C7-C8-O9 104°; C7-C8-C10-C11 178°	0.37
3	H17-N1-S2-O3 -119°; N1-S2-C5-C6 -62°; C6-C7-C8-O9 19°; C7-C8-C10-C11 -178°	0.44
4	H17-N1-S2-O3 -145°; N1-S2-C5-C6 -179°; C6-C7-C8-O9 14°; C7-C8-C10-C11 -176°	0.66
5	H17-N1-S2-O3 174°; N1-S2-C5-C6 -163°; C6-C7-C8-O9 126°; C7-C8-C10-C11 179°	1.30

NS(=O)(=O)[C@@H]1C[C@](/C=N\O)(CCO)C1:

conformer	shape	ΔE (kcal/mol)
1	H15-N1-S2-O3 2°; N1-S2-C5-C6 170°; C6-C7-C8-N9 -59°; C8-N9-O10-H21 180°; C6-C7-C11-C12 -41°; hydrogen bond O13-H···O4 1.94 Å	0.00
2	H15-N1-S2-O3 -133°; N1-S2-C5-C6 172°; C6-C7-C8-N9 -49°; C8-N9-O10-H21 -180°; C6-C7-C11-C12 75°; hydrogen bond O13-H···O10 2.04 Å	0.50
3	H15-N1-S2-O3 -126°; N1-S2-C5-C6 53°; C6-C7-C8-N9 -49°; C8-N9-O10-H21 179°; C6-C7-C11-C12 75°; hydrogen bond O13-H···O10 2.03 Å	0.57
4	H15-N1-S2-O3 -5°; N1-S2-C5-C6 171°; C6-C7-C8-N9 160°; C8-N9-O10-H21 -179°; C6-C7-C11-C12 81°	0.75
5	H15-N1-S2-O3 130°; N1-S2-C5-C6 -67°; C6-C7-C8-N9 -61°; C8-N9-O10-H21 -179°; C6-C7-C11-C12 -155°	1.72

NS(=O)(=O)[C@@H]1C[C@@](/C=N/O)(CCO)C1:

conformer	shape	ΔE (kcal/mol)
1	H15-N1-S2-O3 126°; N1-S2-C5-C6 53°; C6-C7-C8-N9 -133°; C8-N9-O10-H21 -178°; C6-C7-C11-C12 -178°; hydrogen bond O13-H···N9 2.28 Å	0.00
2	H15-N1-S2-O3 131°; N1-S2-C5-C6 -68°; C6-C7-C8-N9 -118°; C8-N9-O10-H21 -176°; C6-C7-C11-C12 170°	0.21
3	H15-N1-S2-O3 127°; N1-S2-C5-C6 53°; C6-C7-C8-N9 -105°; C8-N9-O10-H21 -179°; C6-C7-C11-C12 174°	0.99
4	H15-N1-S2-O3 128°; N1-S2-C5-C6 53°; C6-C7-C8-N9 -121°; C8-N9-O10-H21 -180°; C6-C7-C11-C12 -85°	1.02
5	H15-N1-S2-O3 3°; N1-S2-C5-C6 171°; C6-C7-C8-N9 -112°; C8-N9-O10-H21 -178°; C6-C7-C11-C12 172°	1.40

NS(=O)(=O)[C@H]1C[C@@H](/C=N/O)[C@H](S(=O)(=O)[C@H]2SCNc3nc[nH]c32)S1:

conformer	shape	ΔE (kcal/mol)
1	H25-N1-S2-O3 43°; N1-S2-C5-C6 -64°; C6-C7-C8-N9 -5°; C8-N9-O10-H32 175°; C7-C11-S12-O13 -74°; hydrogen bond N1-H···N9 2.14 Å	0.00
2	H25-N1-S2-O3 9°; N1-S2-C5-C6 -55°; C6-C7-C8-N9 -125°; C8-N9-O10-H32 178°; C7-C11-S12-O13 -50°	0.49
3	H25-N1-S2-O3 -138°; N1-S2-C5-C6 -170°; C6-C7-C8-N9 112°; C8-N9-O10-H32 -180°; C7-C11-S12-O13 -161°	0.74
4	H25-N1-S2-O3 -3°; N1-S2-C5-C6 -169°; C6-C7-C8-N9 -1°; C8-N9-O10-H32 180°; C7-C11-S12-O13 31°	1.55
5	H25-N1-S2-O3 -109°; N1-S2-C5-C6 -56°; C6-C7-C8-N9 137°; C8-N9-O10-H32 -175°; C7-C11-S12-O13 -161°; hydrogen bond N22-H···O13 2.25 Å	2.24